## Calculated bonds broken and formed (isolated molecules, 298.15 K, bond dissociation enthalpies in kJ/mol, machine-learned potential, ±2 kJ/mol)

NC(=O)C1C=C(c2ccco2)C1 + ammonia (N) → urea (NC(N)=O) + C1=C(c2ccco2)CC1: ΔH -8.0 kJ/mol
  broken: C-C in NC(=O)C1C=C(c2ccco2)C1 305.2, N-H in ammonia (N) 448.6
  formed: C-N in urea (NC(N)=O) 405.5, C-H in C1=C(c2ccco2)CC1 356.3

CPSC + hydrogen chloride (Cl) → CPCl + methanethiol (CS): ΔH 3.7 kJ/mol
  broken: P-S in CPSC 276.4, Cl-H in hydrogen chloride (Cl) 431.1
  formed: P-Cl in CPCl 343.5, S-H in methanethiol (CS) 360.3

COC=CCC(F)(F)F + hydrogen ([H][H]) → CC=COC + fluoroform (FC(F)F): ΔH -10.5 kJ/mol
  broken: C-C in COC=CCC(F)(F)F 361.7, H-H in hydrogen ([H][H]) 435.4
  formed: C-H in CC=COC 361.5, C-H in fluoroform (FC(F)F) 446.1

FC(F)COCS + hydrogen chloride (Cl) → FC(F)COCCl + hydrogen sulfide (S): ΔH 6.6 kJ/mol
  broken: C-S in FC(F)COCS 305.5, Cl-H in hydrogen chloride (Cl) 431.1
  formed: C-Cl in FC(F)COCCl 349.5, S-H in hydrogen sulfide (S) 380.5